Computed reaction thermochemistry (isolated molecules, 298.15 K, ±0.4 to 1 kcal/mol)

reaction: ΔH (kcal/mol); ΔG (kcal/mol)
- NCC(Cl)CS + chlorine (ClCl) ⇌ NC(Cl)C(Cl)CS + hydrogen chloride (Cl): -31.7; -31.0
- NCC(Cl)CS ⇌ NC=CCS + hydrogen chloride (Cl): 11.4; 0.6
- NCC(Cl)CS + methane (C) ⇌ CC(Cl)CN + methanethiol (CS): 3.7; 1.5
- NCC(Cl)CS + methane (C) ⇌ CC(Cl)CS + methylamine (CN): 5.8; 3.7
- CC(C)(C)c1ccc(CO)nc1 + chlorine (ClCl) ⇌ CC(C)(C)c1ccc(C(O)Cl)nc1 + hydrogen chloride (Cl): -33.6; -32.7
- CC(C)(C)c1ccc(CO)nc1 ⇌ CC(C)(C)c1ccc(C=O)nc1 + hydrogen ([H][H]): 17.2; 8.6
- CC(C)(C)c1ccc(CO)nc1 + chlorine (ClCl) ⇌ CC(C)(CCl)c1ccc(CO)nc1 + hydrogen chloride (Cl): -28.0; -27.4
- CCC1CCCC(Cc2ccccc2)C1 + chlorine (ClCl) ⇌ CCC1CCC(Cl)C(Cc2ccccc2)C1 + hydrogen chloride (Cl): -31.9; -31.1
- CCC1CCCC(Cc2ccccc2)C1 + nitric acid (O[N+](=O)[O-]) ⇌ CCC1CCCC(Cc2ccc([N+](=O)[O-])cc2)C1 + water (O): -31.3; -29.6
- CCC1CCCC(Cc2ccccc2)C1 + chlorine (ClCl) ⇌ CCC1CCCC(Cc2cccc(Cl)c2)C1 + hydrogen chloride (Cl): -29.8; -29.0
- CCC1CCCC(Cc2ccccc2)C1 + methane (C) ⇌ CCC1CCCC(C)C1 + toluene (Cc1ccccc1): 3.5; 0.3
- CN(C)CC(=N)OCBr + hydrogen ([H][H]) ⇌ CN(C)CC(N)OCBr: -15.4; -6.9
- CN(C)CC(=N)OCBr + ammonia (N) ⇌ CN(C)CC(=N)OCN + hydrogen bromide (Br): -3.3; -2.5
- CN(C)CC(=N)OCBr + chlorine (ClCl) ⇌ CN(C)C(Cl)C(=N)OCBr + hydrogen chloride (Cl): -29.2; -29.1
- CN(C)CC(=N)OCBr + methane (C) ⇌ CC(=N)OCBr + trimethylamine (CN(C)C): 5.7; 3.5
- CP(C)C(O)CC(=O)Cc1ccncc1 + methane (C) ⇌ CCC(O)P(C)C + O=CCc1ccncc1: 13.5; 9.5
- CP(C)C(O)CC(=O)Cc1ccncc1 + chlorine (ClCl) ⇌ CP(C)C(O)CC(=O)Cc1ccnc(Cl)c1 + hydrogen chloride (Cl): -30.6; -29.8
- CP(C)C(O)CC(=O)Cc1ccncc1 + hydrogen ([H][H]) ⇌ CP(C)C(O)CC(O)Cc1ccncc1: -14.0; -4.9
- CP(C)C(O)CC(=O)Cc1ccncc1 + chlorine (ClCl) ⇌ CP(C)C(O)(Cl)CC(=O)Cc1ccncc1 + hydrogen chloride (Cl): -33.7; -32.5
- C=CC(CO)CO + methane (C) ⇌ ethylene (C=C) + CC(CO)CO: 4.4; 2.9
- C=CC(CO)CO + chlorine (ClCl) ⇌ C=CC(CO)C(O)Cl + hydrogen chloride (Cl): -35.6; -35.5
- C=CC(CO)CO + hydrogen bromide (Br) ⇌ CC(Br)C(CO)CO: -18.8; -7.9
- C=CC(CO)CO + bromine (BrBr) ⇌ OCC(CO)C(Br)CBr: -28.0; -17.3
- CC(=O)OC1CCC(c2ccccc2)C1 + chlorine (ClCl) ⇌ CC(=O)OC1CCC(c2cccc(Cl)c2)C1 + hydrogen chloride (Cl): -30.6; -29.3
- CC(=O)OC1CCC(c2ccccc2)C1 + chlorine (ClCl) ⇌ CC(=O)OC1(Cl)CCC(c2ccccc2)C1 + hydrogen chloride (Cl): -30.2; -28.7
- CC(=O)OC1CCC(c2ccccc2)C1 + water (O) ⇌ acetic acid (CC(=O)O) + OC1CCC(c2ccccc2)C1: 3.6; 2.3
- CC(=O)OC1CCC(c2ccccc2)C1 + chlorine (ClCl) ⇌ CC(=O)OC1CCC(c2ccccc2Cl)C1 + hydrogen chloride (Cl): -29.5; -28.5
- C=CCBCC + bromine (BrBr) ⇌ CCBCC(Br)CBr: -31.0; -19.9
- C=CCBCC + water (O) ⇌ CCBCCCO: -7.9; 2.5
- C=CCBCC + methane (C) ⇌ ethylene (C=C) + CCBCC: 5.9; 4.3
- C=CCBCC + chlorine (ClCl) ⇌ C=CC(Cl)BCC + hydrogen chloride (Cl): -30.7; -30.1
- C1COc2[nH]nnc2C1 + chlorine (ClCl) ⇌ ClC1CCc2nn[nH]c2O1 + hydrogen chloride (Cl): -31.3; -30.6
- C1COc2[nH]nnc2C1 + chlorine (ClCl) ⇌ ClC1CCOc2[nH]nnc21 + hydrogen chloride (Cl): -30.0; -29.4
- Nc1ccc(CCCl)cc1 + water (O) ⇌ Nc1ccc(CCO)cc1 + hydrogen chloride (Cl): 5.5; 6.4
- Nc1ccc(CCCl)cc1 + nitric acid (O[N+](=O)[O-]) ⇌ Nc1ccc(CCCl)cc1[N+](=O)[O-] + water (O): -32.1; -29.9
- Nc1ccc(CCCl)cc1 + chlorine (ClCl) ⇌ Nc1ccc(CCCl)cc1Cl + hydrogen chloride (Cl): -30.5; -29.7
- Nc1ccc(CCCl)cc1 ⇌ C=Cc1ccc(N)cc1 + hydrogen chloride (Cl): 12.7; 2.4
- C=CCOC(C=C)N(C)C + hydrogen chloride (Cl) ⇌ C=CCOC(CCCl)N(C)C: -15.9; -4.8
- C=CCOC(C=C)N(C)C + hydrogen ([H][H]) ⇌ C=CC(OCCC)N(C)C: -31.3; -22.7
- C=CCOC(C=C)N(C)C + 1,3-butadiene (C=CC=C) ⇌ C=CC(OCC1CC=CCC1)N(C)C: -40.9; -25.9
- C=CCOC(C=C)N(C)C + hydrogen bromide (Br) ⇌ C=CCOC(CCBr)N(C)C: -18.1; -7.5